Computed positions (Å), relaxed molecules. Atoms in the order of the SMILES, hydrogens last

# Fc1ccc(/C=C/C=C\C=C\c2ccco2)cc1

Positions:
F1 0.792 3.655 5.655
C2 1.071 2.747 4.705
C3 2.235 2.010 4.805
C4 2.509 1.077 3.813
C5 1.643 0.877 2.733
C6 1.996 -0.118 1.724
C7 1.288 -0.447 0.624
C8 1.744 -1.449 -0.308
C9 1.110 -1.837 -1.440
C10 -0.143 -1.322 -1.934
C11 -0.711 -1.774 -3.071
C12 -1.957 -1.305 -3.609
C13 -2.653 -1.654 -4.731
C14 -3.832 -0.850 -4.747
C15 -3.769 -0.074 -3.637
O16 -2.636 -0.333 -2.931
C17 0.473 1.647 2.676
C18 0.181 2.582 3.657
H19 2.902 2.169 5.637
H20 3.417 0.491 3.874
H21 2.935 -0.636 1.892
H22 0.347 0.049 0.422
H23 2.685 -1.929 -0.066
H24 1.579 -2.607 -2.042
H25 -0.650 -0.544 -1.379
H26 -0.223 -2.552 -3.646
H27 -2.352 -2.395 -5.451
H28 -4.620 -0.850 -5.478
H29 -4.418 0.675 -3.224
H30 -0.220 1.519 1.857
H31 -0.718 3.179 3.619

# C=C/C=C\[C@@H]1C[C@H]1CCl

Positions:
C1 2.826 2.471 0.642
C2 1.907 1.515 0.452
C3 1.349 1.202 -0.852
C4 0.428 0.259 -1.112
C5 -0.203 -0.646 -0.140
C6 -0.600 -2.033 -0.591
C7 -1.656 -1.002 -0.323
C8 -2.510 -1.166 0.890
Cl9 -3.039 0.420 1.536
H10 3.199 3.059 -0.186
H11 3.222 2.684 1.623
H12 1.557 0.952 1.307
H13 1.719 1.795 -1.681
H14 0.099 0.139 -2.139
H15 0.119 -0.561 0.889
H16 -0.401 -2.296 -1.619
H17 -0.488 -2.840 0.119
H18 -2.148 -0.564 -1.180
H19 -3.415 -1.727 0.677
H20 -1.962 -1.658 1.690

# NC(=O)COC(=O)C[SiH3]

Positions:
N1 -0.386 2.419 -1.126
C2 0.245 1.700 -2.080
O3 0.428 2.084 -3.216
C4 0.715 0.318 -1.675
O5 0.546 0.132 -0.266
C6 0.759 -1.132 0.174
O7 1.059 -2.035 -0.560
C8 0.532 -1.232 1.646
Si9 -1.303 -1.233 2.080
H10 -0.462 2.074 -0.189
H11 -0.693 3.346 -1.356
H12 0.140 -0.424 -2.226
H13 1.762 0.211 -1.948
H14 0.987 -2.155 1.999
H15 0.996 -0.384 2.150
H16 -1.991 -2.291 1.320
H17 -1.890 0.078 1.747
H18 -1.441 -1.480 3.526

# C=C(/C=C/B(O)O)[N+](=O)[O-]

Positions:
C1 2.057 0.846 -1.100
C2 0.863 0.303 -1.338
C3 -0.073 -0.239 -0.354
C4 -0.163 0.220 0.904
B5 -1.135 -0.411 1.943
O6 -1.158 0.143 3.192
O7 -1.901 -1.470 1.551
N8 0.434 0.208 -2.754
O9 1.148 0.703 -3.611
O10 -0.623 -0.365 -2.973
H11 2.422 0.896 -0.086
H12 2.660 1.225 -1.907
H13 -0.711 -1.047 -0.685
H14 0.445 1.069 1.196
H15 -1.772 -0.257 3.809
H16 -2.492 -1.823 2.215

# COC(=O)/C=C\C=C\F

Positions:
C1 2.041 -0.956 2.423
O2 1.963 -0.282 1.164
C3 0.724 -0.224 0.643
O4 -0.242 -0.700 1.191
C5 0.751 0.483 -0.650
C6 -0.328 0.713 -1.418
C7 -1.697 0.330 -1.147
C8 -2.642 0.640 -2.034
F9 -3.921 0.314 -1.839
H10 1.427 -0.448 3.163
H11 3.087 -0.925 2.706
H12 1.698 -1.982 2.324
H13 1.722 0.828 -0.974
H14 -0.161 1.245 -2.349
H15 -1.941 -0.197 -0.239
H16 -2.482 1.163 -2.966

# CC(=O)O/C=C\N(C)CF

Positions:
C1 2.271 -2.126 1.503
C2 2.225 -1.370 0.211
O3 3.102 -1.315 -0.607
O4 1.032 -0.733 0.085
C5 0.857 0.038 -1.053
C6 -0.270 0.704 -1.313
N7 -1.471 0.773 -0.610
C8 -1.527 0.334 0.776
C9 -2.305 1.856 -0.940
F10 -1.869 3.065 -0.370
H11 1.412 -2.789 1.575
H12 3.192 -2.693 1.556
H13 2.218 -1.423 2.332
H14 1.693 0.061 -1.731
H15 -0.271 1.264 -2.238
H16 -0.873 0.925 1.419
H17 -2.552 0.444 1.124
H18 -1.242 -0.710 0.848
H19 -2.317 2.011 -2.016
H20 -3.306 1.686 -0.555

# N#CCBCCC(=O)O

Positions:
N1 2.569 2.159 -1.206
C2 1.519 1.923 -1.627
C3 0.187 1.583 -2.110
B4 -0.620 0.566 -1.214
C5 -0.040 0.005 0.111
C6 -0.942 -0.951 0.895
C7 -0.272 -1.432 2.150
O8 -0.555 -1.101 3.272
O9 0.741 -2.282 1.878
H10 -0.407 2.497 -2.209
H11 0.258 1.184 -3.126
H12 -1.700 0.256 -1.615
H13 0.919 -0.476 -0.125
H14 0.256 0.857 0.736
H15 -1.186 -1.817 0.279
H16 -1.867 -0.461 1.186
H17 1.140 -2.510 2.727

# NC[C@@H](N)F

Positions:
N1 0.004 0.677 1.345
C2 -0.151 -0.609 0.673
C3 0.176 -0.444 -0.793
N4 -0.625 0.545 -1.392
F5 1.561 -0.120 -0.855
H6 -0.372 0.637 2.281
H7 0.987 0.903 1.425
H8 0.483 -1.402 1.078
H9 -1.190 -0.924 0.754
H10 0.089 -1.385 -1.334
H11 -0.608 1.391 -0.839
H12 -0.352 0.733 -2.343